Calculated positions (Å), relaxed molecules. Atoms in the order of the SMILES, hydrogens last

## COc1ccc(N2C[C@@H]2CO)cc1

C1: at (-1.877, 2.998, -3.077)
O2: at (-0.826, 3.059, -2.135)
C3: at (-0.642, 1.962, -1.351)
C4: at (0.399, 2.046, -0.423)
C5: at (0.671, 0.983, 0.418)
C6: at (-0.084, -0.191, 0.348)
N7: at (0.153, -1.247, 1.261)
C8: at (0.356, -2.593, 0.719)
C9: at (1.486, -1.837, 1.309)
C10: at (1.990, -2.127, 2.700)
O11: at (0.941, -2.512, 3.558)
C12: at (-1.119, -0.269, -0.575)
C13: at (-1.403, 0.801, -1.424)
H14: at (-1.722, 2.184, -3.789)
H15: at (-2.843, 2.866, -2.585)
H16: at (-1.866, 3.945, -3.604)
H17: at (0.982, 2.954, -0.379)
H18: at (1.473, 1.056, 1.141)
H19: at (-0.107, -3.388, 1.285)
H20: at (0.334, -2.689, -0.358)
H21: at (2.214, -1.435, 0.614)
H22: at (2.710, -2.945, 2.676)
H23: at (2.501, -1.238, 3.084)
H24: at (0.204, -1.927, 3.344)
H25: at (-1.716, -1.168, -0.629)
H26: at (-2.215, 0.710, -2.128)

## NC[C@@H](NC(N)=O)C(=O)O

N1: at (2.139, -0.848, -0.208)
C2: at (1.548, 0.401, 0.234)
C3: at (0.059, 0.328, 0.609)
N4: at (-0.758, -0.047, -0.522)
C5: at (-1.207, 0.955, -1.350)
N6: at (-2.174, 0.555, -2.248)
O7: at (-0.798, 2.097, -1.285)
C8: at (-0.178, -0.686, 1.699)
O9: at (-0.920, -1.633, 1.618)
O10: at (0.557, -0.425, 2.791)
H11: at (1.584, -1.257, -0.948)
H12: at (2.185, -1.521, 0.545)
H13: at (2.110, 0.777, 1.087)
H14: at (1.627, 1.136, -0.565)
H15: at (-0.246, 1.310, 0.984)
H16: at (-1.363, -0.838, -0.361)
H17: at (-2.325, 1.217, -2.988)
H18: at (-2.182, -0.410, -2.529)
H19: at (0.343, -1.109, 3.438)

## FC(F)(F)[C@@H]1C=C(C2CCC2)C1

F1: at (-2.994, -1.083, -0.952)
C2: at (-2.245, -1.596, -1.936)
F3: at (-2.540, -2.901, -2.014)
F4: at (-2.659, -1.029, -3.079)
C5: at (-0.776, -1.379, -1.718)
C6: at (-0.229, -1.779, -0.367)
C7: at (0.137, -0.530, -0.039)
C8: at (0.791, 0.099, 1.124)
C9: at (2.022, 1.013, 0.885)
C10: at (1.500, 1.937, 2.005)
C11: at (0.101, 1.321, 1.789)
C12: at (-0.370, 0.078, -1.337)
H13: at (-0.257, -1.786, -2.586)
H14: at (-0.162, -2.737, 0.129)
H15: at (1.024, -0.656, 1.876)
H16: at (1.950, 1.499, -0.088)
H17: at (3.008, 0.567, 0.991)
H18: at (1.611, 3.010, 1.873)
H19: at (1.910, 1.652, 2.972)
H20: at (-0.467, 1.885, 1.049)
H21: at (-0.527, 1.132, 2.655)
H22: at (-1.209, 0.766, -1.238)
H23: at (0.384, 0.514, -1.990)

## CCOc1ccccc1

C1: at (-1.923, -2.547, 0.966)
C2: at (-0.852, -1.791, 0.221)
O3: at (-0.889, -0.447, 0.677)
C4: at (0.001, 0.424, 0.130)
C5: at (0.937, 0.085, -0.843)
C6: at (1.803, 1.064, -1.331)
C7: at (1.745, 2.366, -0.860)
C8: at (0.804, 2.695, 0.116)
C9: at (-0.063, 1.734, 0.608)
H10: at (-1.933, -3.588, 0.647)
H11: at (-1.738, -2.512, 2.037)
H12: at (-2.901, -2.112, 0.769)
H13: at (0.136, -2.217, 0.415)
H14: at (-1.031, -1.819, -0.857)
H15: at (1.003, -0.922, -1.227)
H16: at (2.527, 0.793, -2.086)
H17: at (2.421, 3.117, -1.241)
H18: at (0.747, 3.706, 0.494)
H19: at (-0.797, 1.972, 1.364)

## CN(CS)C(=O)CF

C1: at (1.484, -0.198, -0.419)
N2: at (0.145, -0.420, 0.096)
C3: at (0.059, -1.065, 1.383)
S4: at (0.326, 0.055, 2.792)
C5: at (-0.963, 0.246, -0.315)
O6: at (-1.982, 0.303, 0.358)
C7: at (-0.936, 0.951, -1.660)
F8: at (-0.312, 0.204, -2.645)
H9: at (1.944, -1.149, -0.683)
H10: at (1.461, 0.426, -1.302)
H11: at (2.088, 0.291, 0.348)
H12: at (-0.917, -1.527, 1.485)
H13: at (0.836, -1.823, 1.447)
H14: at (-0.844, 0.686, 2.642)
H15: at (-1.969, 1.114, -1.950)
H16: at (-0.420, 1.908, -1.576)

## N#C/C=C/[C@@H]1C[C@H]1[C@H]1CO1

N1: at (1.120, -0.895, -4.974)
C2: at (0.633, -0.781, -3.930)
C3: at (0.015, -0.635, -2.649)
C4: at (0.660, -0.956, -1.521)
C5: at (0.122, -0.792, -0.160)
C6: at (-1.154, -0.052, 0.124)
C7: at (0.153, 0.581, 0.486)
C8: at (0.560, 0.689, 1.914)
C9: at (-0.370, 1.141, 2.947)
O10: at (-0.048, -0.247, 2.802)
H11: at (-0.999, -0.260, -2.644)
H12: at (1.667, -1.349, -1.597)
H13: at (0.350, -1.598, 0.524)
H14: at (-1.753, -0.442, 0.933)
H15: at (-1.702, 0.374, -0.702)
H16: at (0.494, 1.387, -0.150)
H17: at (1.621, 0.830, 2.090)
H18: at (0.011, 1.603, 3.848)
H19: at (-1.379, 1.404, 2.658)